**Calculated bond lengths and angles (gas phase, atoms numbered as in the SMILES, hydrogens last)**

C[C@H](CCO)CC(C)(C)C:

bond	length (Å)
C1-C2	1.525
C2-C3	1.529
C3-C4	1.512
C4-O5	1.425
C2-C6	1.539
C6-C7	1.537
C7-C8	1.528
C7-C9	1.527
C7-C10	1.527

angle	value (degrees)
C1-C2-C3	109.6
C1-C2-C6	111.2
C3-C2-C6	111.8
C2-C3-C4	113.9
C3-C4-O5	107.8
C2-C6-C7	116.5
C6-C7-C8	110.1
C6-C7-C9	111.3
C6-C7-C10	108.2
C8-C7-C9	109.6
C8-C7-C10	108.8
C9-C7-C10	108.9

C[C@H](CCO)CC(N)=O:

bond	length (Å)
C1-C2	1.525
C2-C3	1.529
C3-C4	1.521
C4-O5	1.411
C2-C6	1.527
C6-C7	1.515
C7-N8	1.355
C7=O9	1.221

angle	value (degrees)
C1-C2-C3	109.6
C1-C2-C6	109.6
C3-C2-C6	112.8
C2-C3-C4	115.8
C3-C4-O5	112.8
C2-C6-C7	114.7
C6-C7-N8	115.3
C6-C7-O9	123.3
N8-C7-O9	121.4